Conformers, calculated (isolated molecules, atoms numbered as in the SMILES, hydrogens last, machine-learned potential, ±0.1 kcal/mol)

C=C[C@@H]1C[C@@H](C(C)(C)C)C[C@@H]1O

conformer,shape,relative energy (kcal/mol)
1,C1-C2-C3-C4 11°; C4-C5-C6-C7 -65°; C10-C11-O12-H32 -158°,0.00
2,C1-C2-C3-C4 -131°; C4-C5-C6-C7 -65°; C10-C11-O12-H32 180°,0.39
3,C1-C2-C3-C4 -117°; C4-C5-C6-C7 177°; C10-C11-O12-H32 -46°,1.64
4,C1-C2-C3-C4 4°; C4-C5-C6-C7 -55°; C10-C11-O12-H32 -50°,1.94

C=C[C@@H]1C[C@@H](C(C)(C)C)C[C@H]1O

conformer,shape,relative energy (kcal/mol)
1,C1-C2-C3-C4 -135°; C4-C5-C6-C7 177°; C10-C11-O12-H32 171°,0.00
2,C1-C2-C3-C4 109°; C4-C5-C6-C7 176°; C10-C11-O12-H32 169°,1.45
3,C1-C2-C3-C4 -127°; C4-C5-C6-C7 -58°; C10-C11-O12-H32 177°,1.61
4,C1-C2-C3-C4 -5°; C4-C5-C6-C7 -66°; C10-C11-O12-H32 -169°,1.78
5,C1-C2-C3-C4 -5°; C4-C5-C6-C7 -56°; C10-C11-O12-H32 -58°,1.82

C=C[C@@H]1C[C@H](C(C)(C)C)C[C@@H]1O

conformer,shape,relative energy (kcal/mol)
1,C1-C2-C3-C4 10°; C4-C5-C6-C7 57°; C10-C11-O12-H32 -159°,0.00
2,C1-C2-C3-C4 -129°; C4-C5-C6-C7 176°; C10-C11-O12-H32 179°,0.62
3,C1-C2-C3-C4 145°; C4-C5-C6-C7 175°; C10-C11-O12-H32 -162°,1.18

N#C/C=C/CC(N)=O

conformer,shape,relative energy (kcal/mol)
1,C3-C4-C5-C6 -134°; C4-C5-C6-N7 145°; C5-C6-N7-H13 -2°,0.00
2,C3-C4-C5-C6 133°; C4-C5-C6-N7 -138°; C5-C6-N7-H13 -179°,0.01
3,C3-C4-C5-C6 12°; C4-C5-C6-N7 114°; C5-C6-N7-H13 -2°,0.44
4,C3-C4-C5-C6 -108°; C4-C5-C6-N7 -107°; C5-C6-N7-H13 -8°,1.01